**Bond lengths and angles (calculated, isolated molecules, atoms numbered as in the SMILES, hydrogens last)**

COC/C=C(\C)c1ccc(C#N)cc1

| bond | length (Å) |
| --- | --- |
| C1-O2 | 1.409 |
| O2-C3 | 1.413 |
| C3-C4 | 1.491 |
| C4=C5 | 1.341 |
| C5-C6 | 1.504 |
| C5-C7 | 1.483 |
| C7:C8 | 1.399 |
| C8:C9 | 1.387 |
| C9:C10 | 1.394 |
| C10-C11 | 1.434 |
| C11#N12 | 1.158 |
| C10:C13 | 1.397 |
| C13:C14 | 1.384 |
| C14:C7 | 1.400 |

| angle | value (degrees) |
| --- | --- |
| C1-O2-C3 | 111.4 |
| O2-C3-C4 | 107.6 |
| C3-C4-C5 | 127.4 |
| C4-C5-C6 | 123.8 |
| C4-C5-C7 | 119.7 |
| C6-C5-C7 | 116.5 |
| C5-C7-C8 | 120.6 |
| C5-C7-C14 | 121.2 |
| C8-C7-C14 | 118.2 |
| C7-C8-C9 | 121.2 |
| C8-C9-C10 | 119.8 |
| C9-C10-C11 | 120.1 |
| C9-C10-C13 | 119.8 |
| C11-C10-C13 | 120.1 |

C#CCC/N=C/C=C

| bond | length (Å) |
| --- | --- |
| C1#C2 | 1.205 |
| C2-C3 | 1.461 |
| C3-C4 | 1.531 |
| C4-N5 | 1.448 |
| N5=C6 | 1.274 |
| C6-C7 | 1.457 |
| C7=C8 | 1.336 |

| angle | value (degrees) |
| --- | --- |
| C1-C2-C3 | 177.7 |
| C2-C3-C4 | 111.7 |
| C3-C4-N5 | 109.7 |
| C4-N5-C6 | 116.6 |
| N5-C6-C7 | 121.4 |
| C6-C7-C8 | 122.0 |